Calculated conformers of C[C@H]1CC[C@H](C)[C@]23[C@@H]1CCC[C@@H](S)[C@H]2COC[C@@]3(Cl)NN (isolated molecules, atoms numbered as in the SMILES, hydrogens last, ±0.4 kJ/mol)

{"conformer": "1", "shape": "C11-C12-S13-H42 -176°; C17-C18-N20-N21 -152°; C18-N20-N21-H49 76°", "delta_e_kj_per_mol": 0.0}
{"conformer": "2", "shape": "C11-C12-S13-H42 -48°; C17-C18-N20-N21 -152°; C18-N20-N21-H49 76°", "delta_e_kj_per_mol": 1.1}
{"conformer": "3", "shape": "C11-C12-S13-H42 49°; C17-C18-N20-N21 -152°; C18-N20-N21-H49 75°", "delta_e_kj_per_mol": 1.9}
{"conformer": "4", "shape": "C11-C12-S13-H42 108°; C17-C18-N20-N21 -148°; C18-N20-N21-H49 35°; C1 on C2 equatorial; C6 on C5 equatorial; C14 on C7 equatorial; C18 on C7 axial; C9 on C8 equatorial; C5 on C7 axial; C8 on C7 equatorial; C12 on C14 axial; Cl19 on C18 equatorial; N20 on C18 axial", "delta_e_kj_per_mol": 1.9}
{"conformer": "5", "shape": "C11-C12-S13-H42 -52°; C17-C18-N20-N21 -45°; C18-N20-N21-H49 -52°", "delta_e_kj_per_mol": 9.9}